Calculated conformers (isolated molecules, atoms numbered as in the SMILES, hydrogens last, ±0.004 eV)

**O=C(OCBr)c1ccccc1**

conformer	shape	relative energy (eV)
1	O1-C2-O3-C4 -3°; C2-O3-C4-Br5 -85°; O1-C2-C6-C7 -3°	0.000
2	O1-C2-O3-C4 0°; C2-O3-C4-Br5 -179°; O1-C2-C6-C7 0°	0.078

**O=C(OCC(F)(F)F)c1cccc(O)c1**

conformer	shape	relative energy (eV)
1	O1-C2-O3-C4 0°; C2-O3-C4-C5 180°; O3-C4-C5-F6 61°; O1-C2-C9-C10 -180°; C12-C13-O14-H21 180°	0.000
2	O1-C2-O3-C4 0°; C2-O3-C4-C5 -180°; O3-C4-C5-F6 180°; O1-C2-C9-C10 0°; C12-C13-O14-H21 -180°	0.006
3	O1-C2-O3-C4 0°; C2-O3-C4-C5 -180°; O3-C4-C5-F6 -61°; O1-C2-C9-C10 180°; C12-C13-O14-H21 1°	0.024
4	O1-C2-O3-C4 0°; C2-O3-C4-C5 179°; O3-C4-C5-F6 180°; O1-C2-C9-C10 0°; C12-C13-O14-H21 0°	0.025

**O=C(OCC(F)(F)F)c1cccc(S)c1**

conformer	shape	relative energy (eV)
1	O1-C2-O3-C4 0°; C2-O3-C4-C5 179°; O3-C4-C5-F6 60°; O1-C2-C9-C10 180°; C12-C13-S14-H21 178°	0.000
2	O1-C2-O3-C4 0°; C2-O3-C4-C5 180°; O3-C4-C5-F6 -59°; O1-C2-C9-C10 -1°; C12-C13-S14-H21 180°	0.003
3	O1-C2-O3-C4 -1°; C2-O3-C4-C5 180°; O3-C4-C5-F6 -61°; O1-C2-C9-C10 179°; C12-C13-S14-H21 0°	0.009
4	O1-C2-O3-C4 0°; C2-O3-C4-C5 179°; O3-C4-C5-F6 -60°; O1-C2-C9-C10 0°; C12-C13-S14-H21 0°	0.011
5	O1-C2-O3-C4 3°; C2-O3-C4-C5 102°; O3-C4-C5-F6 61°; O1-C2-C9-C10 180°; C12-C13-S14-H21 -179°	0.016

**O=C(OCC(F)(F)F)c1cccc([N+](=O)[O-])c1**

conformer	shape	relative energy (eV)
1	O1-C2-O3-C4 0°; C2-O3-C4-C5 -180°; O3-C4-C5-F6 61°; O1-C2-C9-C10 -1°; C12-C13-N14-O15 0°	0.000
2	O1-C2-O3-C4 0°; C2-O3-C4-C5 180°; O3-C4-C5-F6 -60°; O1-C2-C9-C10 -180°; C12-C13-N14-O15 0°	0.003
3	O1-C2-O3-C4 3°; C2-O3-C4-C5 102°; O3-C4-C5-F6 -60°; O1-C2-C9-C10 0°; C12-C13-N14-O15 -1°	0.007
4	O1-C2-O3-C4 4°; C2-O3-C4-C5 102°; O3-C4-C5-F6 -180°; O1-C2-C9-C10 -178°; C12-C13-N14-O15 1°	0.018